Distorted molecules, calculated positions (Å) and forces (eV/Å, ±0.009). Atoms in the order of the SMILES, hydrogens last

O[C@H](Cl)CC[SiH3]

Energy above the relaxed shape: 8.127 eV

Positions:
O1 0.906 1.155 -1.893
C2 -0.126 0.582 -1.832
Cl3 -1.569 1.247 -2.425
C4 -0.539 0.375 -0.256
C5 0.485 -0.762 0.627
Si6 0.389 -0.793 2.467
H7 1.118 1.080 -2.821
H8 -0.182 -0.415 -2.135
H9 -0.578 1.398 0.051
H10 -1.444 -0.005 -0.379
H11 0.446 -1.499 -0.066
H12 1.595 0.080 0.283
H13 -1.327 -1.145 2.579
H14 0.981 -1.550 2.921
H15 0.199 0.642 3.039

Forces:
O1 10.323 6.151 -2.500
C2 -9.692 -7.592 7.181
Cl3 -2.281 1.972 -1.916
C4 4.698 -0.365 -0.115
C5 1.917 8.423 -1.832
Si6 -15.900 14.983 -9.024
H7 1.456 0.777 -0.469
H8 0.399 -1.855 -1.421
H9 0.087 0.435 1.100
H10 -4.015 -1.744 0.372
H11 0.409 -2.884 -1.425
H12 -2.519 -2.961 1.108
H13 2.501 0.065 0.209
H14 11.670 -14.259 9.109
H15 0.944 -1.146 -0.378

C=C/C=C(\CC#N)C(=O)c1ccc(C#N)cc1

Energy above the relaxed shape: 10.813 eV

Positions:
C1 2.983 -0.882 2.359
C2 1.734 -1.659 1.837
C3 0.783 -0.795 1.054
C4 -0.291 -1.474 0.743
C5 -0.589 -2.951 1.006
C6 0.194 -3.732 0.141
N7 0.855 -4.514 -0.520
C8 -1.509 -0.757 0.117
O9 -2.523 -1.129 -0.022
C10 -1.222 0.737 -0.780
C11 0.171 0.843 -1.276
C12 0.316 2.198 -1.915
C13 -0.636 3.208 -1.918
C14 -0.090 4.260 -2.498
N15 -0.136 5.270 -2.981
C16 -1.776 2.940 -0.980
C17 -2.060 1.603 -0.536
H18 2.737 -0.003 2.417
H19 3.763 -1.666 3.044
H20 1.948 -2.773 2.035
H21 1.064 0.191 1.050
H22 -1.701 -2.948 0.536
H23 -0.714 -3.187 1.827
H24 0.805 0.104 -1.371
H25 1.240 2.157 -2.710
H26 -2.477 3.762 -1.096
H27 -2.966 1.460 -0.133

Forces:
C1 -1.436 -15.310 -0.203
C2 6.850 2.798 1.747
C3 2.164 -4.949 3.130
C4 -3.778 0.813 -1.059
C5 -1.953 6.378 -15.181
C6 4.210 -5.601 -3.526
N7 -3.093 3.910 2.983
C8 12.600 6.654 -1.727
O9 -12.342 -5.406 -0.421
C10 10.503 -10.772 1.608
C11 -7.206 8.345 -0.951
C12 3.370 -6.024 -1.536
C13 -1.157 -6.790 5.552
C14 -1.450 0.953 0.169
N15 1.032 5.222 -2.673
C16 1.001 1.266 -3.609
C17 -2.811 10.002 -1.160
H18 -0.998 9.793 0.913
H19 -2.261 3.267 -2.148
H20 -1.517 1.685 -1.053
H21 -0.005 2.220 -0.569
H22 2.098 -0.607 1.011
H23 -1.261 -4.221 14.221
H24 3.060 -3.479 -0.434
H25 -2.131 0.915 2.201
H26 -0.427 -0.269 1.025
H27 -3.063 -0.791 1.688

C#CC[C@H]1CC[C@H](C(F)(F)F)C1

Energy above the relaxed shape: 0.307 eV

Positions:
C1 3.456 0.126 -2.287
C2 2.446 -0.429 -1.933
C3 1.216 -1.076 -1.484
C4 0.482 -0.340 -0.411
C5 0.091 1.081 -0.658
C6 -0.817 1.431 0.520
C7 -1.536 0.107 0.863
C8 -1.608 -0.120 2.347
F9 -0.392 -0.240 2.902
F10 -2.283 -1.239 2.647
F11 -2.226 0.890 2.975
C12 -0.738 -1.006 0.149
H13 4.349 0.606 -2.602
H14 0.515 -1.132 -2.320
H15 1.439 -2.103 -1.189
H16 1.258 -0.282 0.507
H17 -0.485 1.061 -1.589
H18 0.913 1.781 -0.788
H19 -1.517 2.233 0.306
H20 -0.207 1.747 1.367
H21 -2.570 0.122 0.522
H22 -1.302 -1.355 -0.717
H23 -0.557 -1.869 0.789

Forces:
C1 -0.015 -0.021 0.013
C2 -0.052 0.095 0.080
C3 -0.323 -0.248 -0.923
C4 3.423 0.270 4.015
C5 -0.660 0.366 -0.715
C6 0.069 -0.061 0.057
C7 0.039 0.030 0.013
C8 0.015 -0.002 0.028
F9 -0.017 -0.002 -0.004
F10 0.003 0.001 -0.009
F11 0.005 -0.010 -0.022
C12 -0.855 -0.245 -0.511
H13 -0.001 -0.004 -0.003
H14 0.139 -0.200 -0.331
H15 -0.062 0.048 0.096
H16 -1.424 -0.089 -1.663
H17 -0.153 0.367 -0.103
H18 0.054 -0.167 0.009
H19 -0.001 -0.003 -0.023
H20 -0.001 -0.016 -0.023
H21 0.002 0.002 -0.002
H22 -0.354 -0.173 0.090
H23 0.169 0.063 -0.069

C/C=C\C(=O)OCC(C)C

Energy above the relaxed shape: 5.017 eV

Positions:
C1 -4.014 -0.716 0.158
C2 -3.237 -0.134 1.387
C3 -1.871 0.142 1.566
C4 -0.756 -0.455 0.566
O5 -0.912 -1.169 -0.228
O6 0.414 -0.241 1.193
C7 1.518 -0.622 0.365
C8 1.658 0.391 -0.971
C9 1.961 1.704 -0.311
C10 2.972 -0.301 -1.641
H11 -4.456 -1.670 0.623
H12 -3.170 -1.143 -0.513
H13 -4.754 -0.052 -0.098
H14 -3.945 0.364 2.088
H15 -1.575 0.469 2.585
H16 1.305 -1.659 -0.020
H17 2.229 -0.612 0.905
H18 0.704 0.261 -1.424
H19 2.931 1.677 0.366
H20 1.174 2.135 0.118
H21 2.234 2.218 -1.188
H22 2.777 -1.208 -1.929
H23 3.099 0.396 -2.510
H24 3.973 -0.250 -0.937

Forces:
C1 4.582 -3.926 2.863
C2 1.003 1.832 -0.589
C3 -1.921 -1.670 -1.015
C4 -0.413 8.590 14.206
O5 -2.481 -8.926 -11.941
O6 0.998 1.072 -0.450
C7 -10.047 -0.803 -8.957
C8 2.923 -4.499 5.396
C9 4.681 -1.677 -1.678
C10 0.953 7.681 2.086
H11 0.095 1.330 -0.856
H12 -2.086 1.276 0.224
H13 -1.409 1.286 -1.359
H14 0.799 -0.709 -0.021
H15 0.109 0.102 -1.155
H16 0.405 0.897 0.416
H17 9.670 0.430 6.763
H18 -0.261 0.275 -1.129
H19 -2.173 -0.133 -1.203
H20 -2.965 1.652 1.956
H21 0.564 1.973 -0.722
H22 -0.930 -5.029 -1.611
H23 0.688 -1.002 0.394
H24 -2.786 -0.021 -1.618

C=C/C=C(\C(=O)O)C1CCC1

Energy above the relaxed shape: 0.163 eV

Positions:
C1 -1.374 -3.206 -1.648
C2 -0.644 -2.649 -0.671
C3 -0.628 -1.210 -0.482
C4 0.035 -0.489 0.447
C5 0.893 -1.144 1.466
O6 1.339 -2.265 1.436
O7 1.155 -0.312 2.501
C8 -0.077 1.003 0.519
C9 1.198 1.870 0.343
C10 0.313 2.920 -0.361
C11 -0.711 1.798 -0.643
H12 -1.396 -4.276 -1.794
H13 -1.963 -2.598 -2.323
H14 -0.052 -3.261 -0.009
H15 -1.313 -0.597 -1.242
H16 1.712 -0.820 3.105
H17 -0.554 1.289 1.458
H18 1.884 1.399 -0.362
H19 1.737 2.158 1.239
H20 -0.079 3.644 0.351
H21 0.730 3.445 -1.216
H22 -1.771 2.032 -0.584
H23 -0.497 1.324 -1.601

Forces:
C1 -0.020 -0.020 -0.026
C2 -0.097 0.078 -0.088
C3 -1.389 1.248 -1.542
C4 -0.096 0.077 -0.115
C5 0.000 -0.011 -0.018
O6 0.003 -0.027 0.005
O7 -0.005 0.002 0.001
C8 0.009 0.018 -0.002
C9 -0.027 -0.003 -0.016
C10 -0.008 -0.007 -0.001
C11 0.028 0.020 0.042
H12 0.008 0.003 0.006
H13 0.016 -0.005 0.022
H14 0.015 0.018 0.014
H15 1.556 -1.414 1.728
H16 0.000 0.004 -0.005
H17 -0.010 0.004 0.006
H18 0.010 -0.005 -0.009
H19 0.009 0.005 0.021
H20 0.002 -0.002 -0.004
H21 0.002 0.009 -0.002
H22 -0.012 0.000 -0.004
H23 0.007 0.003 -0.012

OCC[C@H]1C[C@@H]1C1CC1

Energy above the relaxed shape: 2.753 eV

Positions:
O1 1.369 -1.859 -1.192
C2 0.885 -1.005 -2.275
C3 -0.510 -0.489 -2.040
C4 -0.640 0.379 -0.754
C5 -1.906 0.390 0.125
C6 -0.839 -0.339 0.623
C7 -0.196 0.162 1.867
C8 0.407 1.557 1.948
C9 1.271 0.326 1.891
H10 1.228 -1.490 -0.387
H11 1.594 0.014 -2.321
H12 1.024 -1.552 -3.090
H13 -0.818 0.086 -2.773
H14 -1.206 -1.469 -1.898
H15 -0.033 1.205 -0.742
H16 -2.857 -0.060 -0.431
H17 -2.155 1.376 0.463
H18 -0.906 -1.512 0.555
H19 -0.564 -0.179 2.756
H20 0.441 2.055 2.916
H21 0.499 2.070 1.194
H22 1.867 0.208 0.965
H23 1.919 0.054 2.717

Forces:
O1 0.306 -1.309 -4.664
C2 1.890 4.462 5.075
C3 -0.501 -4.443 5.220
C4 -1.159 -3.504 0.821
C5 -4.872 1.262 -4.741
C6 2.228 -3.446 0.610
C7 1.612 0.926 -1.915
C8 -0.255 -5.513 7.889
C9 2.055 -0.182 -0.655
H10 -0.811 1.993 3.394
H11 -1.416 -2.550 -0.111
H12 0.377 -2.060 -3.541
H13 -1.615 2.396 -4.009
H14 1.245 2.349 -0.491
H15 1.195 1.975 0.108
H16 2.155 0.574 1.501
H17 0.063 0.178 0.670
H18 0.170 2.383 0.134
H19 -1.276 -0.852 2.046
H20 -0.434 -0.061 -0.404
H21 0.366 5.416 -7.575
H22 -0.770 0.010 0.333
H23 -0.553 -0.007 0.306